# Proton affinities, computed (gas phase, 298.15 K, from a machine-learned potential, ±2 kJ/mol)

## OC(N=Cc1ccccn1)c1ccccc1

ion formed: atom; proton affinity (kJ/mol)
- OC([NH+]=Cc1ccccn1)c1ccccc1: N; 980
- OC(N=Cc1cccc[nH+]1)c1ccccc1: N; 970

## OC(NC1CCCN1)c1nnc2ccccc2n1

- OC(NC1CCC[NH2+]1)c1nnc2ccccc2n1: N; 1012
- OC([NH2+]C1CCCN1)c1nnc2ccccc2n1: N; 988
- OC(NC1CCCN1)c1n[nH+]c2ccccc2n1: N; 924

## OC(Nc1nn[nH]n1)C(F)F

- OC(Nc1n[nH]n[nH+]1)C(F)F: N; 884
- OC(Nc1nn[nH][nH+]1)C(F)F: N; 834
- OC([NH2+]c1nn[nH]n1)C(F)F: N; 828
- OC(Nc1n[nH][nH+]n1)C(F)F: N; 798

## OC(O)(NC1CCCC(C(F)(F)F)C1)c1ccnnc1

- OC(O)(NC1CCCC(C(F)(F)F)C1)c1cc[nH+]nc1: N; 941
- OC(O)(NC1CCCC(C(F)(F)F)C1)c1ccn[nH+]c1: N; 933
- OC(O)([NH2+]C1CCCC(C(F)(F)F)C1)c1ccnnc1: N; 902

## OC(O)OC1CCCCS1

- OC(O)OC1CCCC[SH+]1: S; 866

## OC(ONc1c[nH]cn1)c1ncccn1

- OC(ONc1c[nH]c[nH+]1)c1ncccn1: N; 992
- OC(ONc1c[nH]cn1)c1nccc[nH+]1: N; 973
- OC(O[NH2+]c1c[nH]cn1)c1ncccn1: N; 944
- OC([OH+]Nc1c[nH]cn1)c1ncccn1: O; 873

## OC(S)Cc1cnoc1

- OC(S)Cc1c[nH+]oc1: N; 870
- OC([SH2+])Cc1cnoc1: S; 774
- [OH2+]C(S)Cc1cnoc1: O; 762

## OC(c1cc(CSc2ncccn2)ccn1)c1ncns1

- OC(c1cc(CSc2ncccn2)cc[nH+]1)c1ncns1: N; 951
- OC(c1cc(CSc2nccc[nH+]2)ccn1)c1ncns1: N; 926
- OC(c1cc(CSc2ncccn2)ccn1)c1[nH+]cns1: N; 923
- OC(c1cc(CSc2ncccn2)ccn1)c1nc[nH+]s1: N; 896
- OC(c1cc(C[SH+]c2ncccn2)ccn1)c1ncns1: S; 823

## OC(c1ccccc1)C1CCCNC1

- OC(c1ccccc1)C1CCC[NH2+]C1: N; 992

## OC(c1ccccc1)C1CNCOC1

- OC(c1ccccc1)C1C[NH2+]COC1: N; 960